# Bond strengths of CC(C)CNC(=O)NCF (computed, isolated molecules, 298.15 K, from a machine-learned potential, ±0.5 kcal/mol)

bond	radicals formed	bond dissociation enthalpy (kcal/mol)
C-C	isopropyl radical, C[CH]C + [CH2]NC(=O)NCF	82.9
C-C	methyl radical, [CH3] + C[CH]CNC(=O)NCF	89.3
C-N	[CH2]C(C)C + [NH]C(=O)NCF	92.9
C-N	CC(C)CN[C]=O + [NH]CF	93.7
C-H	CC(C)[CH]NC(=O)NCF + hydrogen atom, [H]	94.7
C-N	CC(C)C[NH] + O=[C]NCF	95.6
C-N	CC(C)CNC([NH])=O + [CH2]F	96.1
C-H	C[C](C)CNC(=O)NCF + hydrogen atom, [H]	97.7
C-H	CC(C)CNC(=O)N[CH]F + hydrogen atom, [H]	98.4
C-H	[CH2]C(C)CNC(=O)NCF + hydrogen atom, [H]	101.4
N-H	CC(C)CNC(=O)[N]CF + hydrogen atom, [H]	103.7
N-H	CC(C)C[N]C(=O)NCF + hydrogen atom, [H]	103.8
C-F	[CH2]NC(=O)NCC(C)C + fluorine atom, [F]	110.8